## Computed conformers of CNc1ccc([C@H](C)[C@]2(N)CSC[C@H](S(N)(=O)=O)C2)cc1 (isolated molecules, atoms numbered as in the SMILES, hydrogens last, ±0.1 kcal/mol)

conformer: shape | ΔE (kcal/mol)
- 1: C1-N2-C3-C4 -17°; C5-C6-C7-C8 -131°; C6-C7-C9-N10 -169°; C7-C9-N10-H32 72°; C13-C14-S15-N16 -64°; C7 on C9 equatorial; N10 on C9 axial; S15 on C14 equatorial | 0.00
- 2: C1-N2-C3-C4 164°; C5-C6-C7-C8 -133°; C6-C7-C9-N10 -171°; C7-C9-N10-H32 73°; C13-C14-S15-N16 174°; C7 on C9 equatorial; N10 on C9 axial; S15 on C14 equatorial | 0.73
- 3: C1-N2-C3-C4 164°; C5-C6-C7-C8 -133°; C6-C7-C9-N10 -169°; C7-C9-N10-H32 -170°; C13-C14-S15-N16 -62°; C7 on C9 equatorial; N10 on C9 axial; S15 on C14 equatorial | 0.75
- 4: C1-N2-C3-C4 -165°; C5-C6-C7-C8 45°; C6-C7-C9-N10 61°; C7-C9-N10-H32 -63°; C13-C14-S15-N16 61°; C7 on C9 equatorial; N10 on C9 axial; S15 on C14 equatorial | 1.34
- 5: C1-N2-C3-C4 -18°; C5-C6-C7-C8 -145°; C6-C7-C9-N10 -65°; C7-C9-N10-H32 -165°; C13-C14-S15-N16 173°; C7 on C9 equatorial; N10 on C9 axial; S15 on C14 equatorial | 2.13